# Calculated electron affinities of radicals (isolated molecules, 298.15 K, machine-learned potential, ±0.5 kcal/mol)

radical            anion               electron affinity (kcal/mol)
CSc1cc(C[O])on1    CSc1cc(C[O-])on1    58.2
[S]C1CNCCO1        [S-]C1CNCCO1        56.7
SC1C[N]CCO1        SC1C[N-]CCO1        29.4
C=CC1CC[C](C#N)C1  C=CC1CC[C-](C#N)C1  27.6
NNC1OC[C]1C(=O)O   NNC1OC[C-]1C(=O)O   49.8
NNC1OCC1C([O])=O   NNC1OCC1C(=O)[O-]   87.2
[S]C1CCN(C2CC2)C1  [S-]C1CCN(C2CC2)C1  50.5